## Computed conformers of C=C[C@H](Cl)C[C@H](C=C)c1ccc(N)cc1 (isolated molecules, atoms numbered as in the SMILES, hydrogens last, ±0.4 kJ/mol)

conformer: shape, relative energy (kJ/mol)
- 1: C1-C2-C3-Cl4 -119°; C2-C3-C5-C6 -177°; C3-C5-C6-C7 -180°; C5-C6-C7-C8 -3°; C5-C6-C9-C10 -106°, 0.0
- 2: C1-C2-C3-Cl4 4°; C2-C3-C5-C6 -172°; C3-C5-C6-C7 -179°; C5-C6-C7-C8 -3°; C5-C6-C9-C10 -105°, 2.8
- 3: C1-C2-C3-Cl4 123°; C2-C3-C5-C6 -177°; C3-C5-C6-C7 -179°; C5-C6-C7-C8 -3°; C5-C6-C9-C10 73°, 3.1
- 4: C1-C2-C3-Cl4 4°; C2-C3-C5-C6 -172°; C3-C5-C6-C7 -180°; C5-C6-C7-C8 114°; C5-C6-C9-C10 -115°, 4.7
- 5: C1-C2-C3-Cl4 -118°; C2-C3-C5-C6 -66°; C3-C5-C6-C7 -63°; C5-C6-C7-C8 119°; C5-C6-C9-C10 -121°, 4.7